Electron affinities of radicals, calculated (isolated molecules, 298.15 K, ±2 kJ/mol):

{"radical": "CSC1C[C](C(=O)O)OC1=O", "anion": "CSC1C[C-](C(=O)O)OC1=O", "electron_affinity_kj_per_mol": 187.8}
{"radical": "CS[C]1CC(C(=O)O)OC1=O", "anion": "CS[C-]1CC(C(=O)O)OC1=O", "electron_affinity_kj_per_mol": 233.5}